# Geometry and vibrations, computed (gas phase, Å, at the energy minimum)

## C[S@@](=O)C[C@@H](N=O)C(C)(C)C, C7H15NO2S

26
C7H15NO2S
H 2.2926 -1.5583 -1.3651
H 1.9694 -1.2775 0.3545
C -0.2490 -2.2114 -1.0203
O -2.4624 0.9881 0.0379
H 0.5081 0.9044 -2.3325
H 0.2847 -2.7937 -1.7720
H 0.6343 -0.6715 -3.1072
S 0.6028 1.6980 2.1082
H -0.9423 -0.0737 -2.5921
H -0.1213 -2.7083 -0.0575
H -0.6007 2.1719 0.1114
C -1.0451 1.6600 2.8173
H -1.4976 0.6877 2.6320
H -0.2792 -0.5844 1.0587
H 1.0494 1.6028 -0.1801
H 2.3167 0.0747 -0.7175
C 0.3215 -0.7929 -0.9757
C 1.8122 -0.8884 -0.6515
H -1.3075 -2.2153 -1.2687
H -1.6484 2.4585 2.3905
C 0.1364 1.4143 0.3785
C -0.3873 0.0104 0.1410
N -1.8639 -0.0473 -0.1188
H -0.9168 1.8075 3.8864
O 1.2781 0.4577 2.5706
C 0.1153 -0.1133 -2.3278

Frequencies (harmonic, cm-1): 50, 57, 66, 95, 161, 193, 221, 228, 239, 256, 263, 274, 327, 332, 369, 382, 409, 435, 481, 522, 630, 685, 742, 773, 819, 882, 930, 952, 954, 955, 968, 1000, 1046, 1054, 1102, 1125, 1150, 1208, 1244, 1272, 1286, 1304, 1338, 1359, 1406, 1408, 1434, 1441, 1450, 1476, 1486, 1490, 1496, 1512, 1516, 1526, 1595, 2992, 3029, 3034, 3037, 3048, 3076, 3104, 3105, 3109, 3112, 3120, 3137, 3142, 3154, 3161
Zero-point energy: 136.9 kcal/mol
Entropy at 298.15 K (vibrations below 60 cm^-1 counted as 60): 480.6 J/(mol K)
Rotational constants (GHz): 1.369, 0.713, 0.566

## C[S@@](=O)C[C@H](N=O)C(N)=O, C4H8N2O3S

18
C4H8N2O3S
H 2.9883 -0.8714 -1.6893
C -0.2759 1.8036 1.7233
N -0.6038 -1.4866 -1.7177
H -0.4881 0.4515 -1.1157
H -0.6263 2.8057 1.9571
O -2.1058 1.5329 -0.1490
C -0.8663 -0.6485 0.6789
O -1.6139 -2.0915 -1.4901
H 0.1102 1.3171 2.6174
H -1.6609 -1.3893 0.6018
H -0.1696 -0.9170 1.4697
S -1.7100 0.9017 1.1392
C -0.1820 -0.5044 -0.6571
O 1.9091 -0.1677 0.4499
N 1.9854 -0.8457 -1.7072
H 1.4793 -1.2167 -2.4903
H 0.4890 1.8288 0.9518
C 1.3414 -0.5025 -0.5725

Frequencies (harmonic, cm-1): 39, 42, 80, 109, 184, 206, 228, 251, 323, 341, 357, 372, 427, 471, 546, 608, 637, 692, 699, 770, 793, 859, 942, 956, 1012, 1092, 1099, 1135, 1174, 1226, 1271, 1318, 1345, 1400, 1437, 1447, 1466, 1611, 1626, 1766, 2945, 3052, 3078, 3146, 3156, 3168, 3594, 3734
Zero-point energy: 83.2 kcal/mol
Entropy at 298.15 K (vibrations below 60 cm^-1 counted as 60): 440.2 J/(mol K)
Rotational constants (GHz): 1.541, 0.912, 0.654

## C[S@@](=O)C[C@H](N=O)Oc1ccccc1, C9H11NO3S

25
C9H11NO3S
C 1.6006 0.8296 -1.1419
H 0.9849 -1.8316 0.8867
H -2.5612 2.1115 -0.7462
O 1.0369 0.2433 2.8764
H -1.6945 0.5948 -1.1485
C 2.5970 0.2711 -1.9277
O 0.0261 0.7179 0.5769
H 3.0526 0.8631 -2.7085
C 1.0113 0.0720 -0.1338
H -1.8796 1.8006 1.7420
O -3.1965 -1.1982 0.3711
H 1.2697 1.8475 -1.2903
H -3.3744 0.8430 -1.7017
C -2.6562 1.0394 -0.9097
H 3.7823 -1.4775 -2.3293
H 2.7272 -2.8047 -0.5279
C 3.0070 -1.0426 -1.7163
C -2.0281 0.7213 1.7481
N -0.0710 -0.2164 2.8173
H -2.4257 0.4131 2.7146
S -3.3318 0.2671 0.5625
C -0.7360 -0.0146 1.4766
H -0.9690 -1.0263 1.1214
C 2.4131 -1.7865 -0.7070
C 1.4152 -1.2369 0.0953

Frequencies (harmonic, cm-1): 28, 32, 48, 83, 109, 146, 170, 212, 230, 246, 312, 338, 348, 396, 418, 431, 478, 514, 608, 621, 679, 700, 711, 763, 774, 796, 817, 830, 890, 902, 953, 978, 984, 999, 1017, 1045, 1063, 1104, 1109, 1139, 1171, 1177, 1202, 1252, 1270, 1311, 1327, 1340, 1359, 1397, 1442, 1452, 1469, 1493, 1533, 1610, 1643, 1652, 3017, 3052, 3070, 3136, 3154, 3172, 3187, 3194, 3204, 3211, 3217
Zero-point energy: 119.7 kcal/mol
Entropy at 298.15 K (vibrations below 60 cm^-1 counted as 60): 492.1 J/(mol K)
Rotational constants (GHz): 0.988, 0.394, 0.335